## Computed bonds broken and formed (gas phase, 298.15 K, bond dissociation enthalpies in kcal/mol, from a machine-learned potential, ±0.5 kcal/mol)

C=CC1(C)CCCSC1 + Cl → C=CC1(C)CCC(Cl)SC1 + [H][H]; broken C-H in C=CC1(C)CCCSC1 93.2, Cl-H in Cl 103.0; formed C-Cl in C=CC1(C)CCC(Cl)SC1 78.2, H-H in [H][H] 104.1; ΔH 196.2 - 182.3 = 13.9 kcal/mol

C=CC1(CO)CC1 + BrBr → OCC1(Br)CC1 + C=CBr; broken C-C in C=CC1(CO)CC1 108.7, Br-Br in BrBr 46.0; formed C-Br in OCC1(Br)CC1 78.3, C-Br in C=CBr 79.8; ΔH 154.7 - 158.1 = -3.4 kcal/mol

C=CC1CC(C(=O)O)N1 + Cl → O=C(O)C1CC(Cl)N1 + C=C; broken C-C in C=CC1CC(C(=O)O)N1 98.9, Cl-H in Cl 103.0; formed C-Cl in O=C(O)C1CC(Cl)N1 83.6, C-H in C=C 110.5; ΔH 201.9 - 194.1 = 7.8 kcal/mol